Computed geometry and vibrations (isolated molecules, Å, at the energy minimum):

O=P(O)(O)O[P@](=O)(O)OCc1ccncc1, C6H9NO7P2:

25
O=P(O)(O)O[P@](=O)(O)OCc1ccncc1 C6H9NO7P2
O 3.708 -1.504 0.089
P 2.898 -0.303 -0.115
O 2.803 0.737 1.039
O 3.285 0.595 -1.331
O 1.374 -0.728 -0.395
P 0.696 -1.643 0.744
O 0.812 -0.960 2.035
O 1.379 -3.032 0.579
O -0.745 -1.927 0.237
C -1.842 -1.105 0.718
C -1.850 0.232 0.042
C -2.379 0.385 -1.236
C -2.336 1.638 -1.832
N -1.813 2.719 -1.248
C -1.307 2.561 -0.023
C -1.301 1.349 0.660
H 2.205 0.396 1.732
H 3.863 0.133 -1.944
H 2.343 -2.914 0.479
H -2.731 -1.679 0.476
H -1.749 -1.002 1.797
H -2.815 -0.455 -1.760
H -2.743 1.785 -2.824
H -0.885 3.446 0.435
H -0.869 1.276 1.648

Harmonic vibrations (cm^-1): 16, 25, 42, 73, 101, 122, 159, 198, 245, 256, 276, 299, 336, 342, 382, 390, 410, 432, 461, 490, 505, 526, 556, 606, 613, 628, 677, 756, 777, 805, 854, 869, 891, 925, 945, 984, 988, 992, 1004, 1006, 1008, 1078, 1083, 1094, 1109, 1166, 1180, 1239, 1252, 1256, 1292, 1299, 1314, 1374, 1413, 1447, 1511, 1532, 1616, 1651, 3093, 3157, 3176, 3178, 3195, 3198, 3570, 3588, 3852
Zero-point energy: 4.766 eV
Entropy at 298.15 K (vibrations below 60 cm^-1 counted as 60): 520.0 J/(mol K)
Rotational constants (GHz): 0.700, 0.341, 0.273

C[Si](C)(C)CC(=O)OCOC(F)(F)F, C7H13F3O3Si:

27
C[Si](C)(C)CC(=O)OCOC(F)(F)F C7H13F3O3Si
C -0.941 2.105 -1.827
Si -0.163 1.702 -0.185
C 0.245 3.252 0.768
C -1.270 0.579 0.807
C 1.482 0.802 -0.522
C 1.220 -0.591 -0.955
O 0.860 -0.945 -2.046
O 1.389 -1.470 0.087
C 1.014 -2.793 -0.184
O -0.383 -2.966 0.006
C -0.759 -3.322 1.247
F -0.303 -2.492 2.187
F -2.077 -3.329 1.291
F -0.319 -4.543 1.572
H -0.333 2.816 -2.387
H -1.045 1.203 -2.431
H -1.931 2.542 -1.693
H -0.656 3.840 0.948
H 0.949 3.880 0.221
H 0.687 3.014 1.737
H -0.791 0.252 1.730
H -1.537 -0.312 0.237
H -2.195 1.094 1.070
H 1.988 1.329 -1.331
H 2.099 0.814 0.374
H 1.574 -3.422 0.500
H 1.197 -3.040 -1.222

Harmonic vibrations (cm^-1): 25, 33, 44, 56, 66, 94, 131, 156, 168, 173, 178, 187, 202, 218, 226, 266, 337, 350, 435, 466, 526, 573, 612, 637, 659, 679, 684, 691, 700, 718, 723, 743, 804, 823, 857, 863, 877, 879, 901, 1067, 1083, 1118, 1152, 1173, 1202, 1247, 1277, 1292, 1294, 1301, 1323, 1360, 1449, 1457, 1460, 1461, 1462, 1470, 1472, 1478, 1518, 1801, 3028, 3029, 3029, 3072, 3110, 3112, 3113, 3114, 3118, 3118, 3120, 3140, 3197
Zero-point energy: 5.516 eV
Entropy at 298.15 K (vibrations below 60 cm^-1 counted as 60): 557.0 J/(mol K)
Rotational constants (GHz): 1.036, 0.328, 0.294

CC(=O)[C@H]1OCC[C@H]2C[C@@H](N)OC[C@]21C(N)=O, C11H18N2O4:

35
CC(=O)[C@H]1OCC[C@H]2C[C@@H](N)OC[C@]21C(N)=O C11H18N2O4
C -2.034 0.588 -3.096
C -1.828 -0.234 -1.857
O -2.738 -0.779 -1.272
C -0.394 -0.418 -1.384
O 0.365 0.718 -1.750
C 1.762 0.425 -1.766
C 2.143 -0.569 -0.669
C 1.227 -0.414 0.540
C 1.355 0.956 1.195
C 0.497 1.050 2.449
N 0.289 2.423 2.799
O -0.722 0.300 2.289
C -1.168 0.233 0.942
C -0.259 -0.691 0.120
C -0.527 -2.173 0.380
N -0.981 -2.474 1.619
O -0.285 -3.026 -0.458
H -1.744 1.620 -2.903
H -1.387 0.227 -3.895
H -3.077 0.533 -3.394
H -0.039 -1.309 -1.919
H 2.039 0.035 -2.750
H 2.261 1.382 -1.625
H 2.064 -1.592 -1.037
H 3.183 -0.408 -0.381
H 1.510 -1.164 1.283
H 1.057 1.737 0.493
H 2.392 1.151 1.470
H 0.992 0.561 3.288
H -0.304 2.500 3.613
H -0.148 2.931 2.041
H -2.186 -0.140 0.967
H -1.184 1.229 0.487
H -1.044 -1.763 2.327
H -1.088 -3.443 1.853

Harmonic vibrations (cm^-1): 44, 56, 85, 97, 134, 151, 162, 171, 183, 211, 236, 282, 296, 334, 346, 350, 368, 388, 421, 434, 453, 492, 520, 531, 570, 592, 618, 647, 667, 697, 740, 779, 809, 840, 850, 876, 884, 938, 976, 982, 994, 1012, 1038, 1040, 1077, 1098, 1107, 1123, 1137, 1140, 1166, 1171, 1188, 1208, 1253, 1255, 1280, 1285, 1305, 1318, 1328, 1359, 1374, 1379, 1388, 1395, 1401, 1405, 1418, 1421, 1444, 1467, 1477, 1492, 1502, 1522, 1525, 1628, 1666, 1743, 1772, 2999, 3012, 3018, 3034, 3051, 3051, 3054, 3074, 3088, 3102, 3107, 3124, 3154, 3167, 3511, 3568, 3604, 3719
Zero-point energy: 8.118 eV
Entropy at 298.15 K (vibrations below 60 cm^-1 counted as 60): 527.7 J/(mol K)
Rotational constants (GHz): 0.610, 0.434, 0.394